Bond dissociation enthalpy by substituent (calculated, isolated molecules, 298.15 K, machine-learned potential, ±2 kJ/mol)

| substituent | molecule | product | bond dissociation enthalpy (kJ/mol) |
| --- | --- | --- | --- |
| amino | CN(C)CNC(=O)CN | CN(C)CNC(=O)[CH]N + [H] | 349 |
| hydroxy | CN(C)CNC(=O)CO | CN(C)CNC(=O)[CH]O + [H] | 355 |
| vinyl | C=CCC(=O)NCN(C)C | C=C[CH]C(=O)NCN(C)C + [H] | 360 |
| 4-aminophenyl | CN(C)CNC(=O)Cc1ccc(N)cc1 | CN(C)CNC(=O)[CH]c1ccc(N)cc1 + [H] | 366 |
| ethynyl | C#CCC(=O)NCN(C)C | C#C[CH]C(=O)NCN(C)C + [H] | 366 |
| methoxy | COCC(=O)NCN(C)C | CO[CH]C(=O)NCN(C)C + [H] | 374 |
| acetyl | CC(=O)CC(=O)NCN(C)C | CC(=O)[CH]C(=O)NCN(C)C + [H] | 380 |
| cyclopropyl | CN(C)CNC(=O)CC1CC1 | CN(C)CNC(=O)[CH]C1CC1 + [H] | 385 |
| carboxy | CN(C)CNC(=O)CC(=O)O | CN(C)CNC(=O)[CH]C(=O)O + [H] | 389 |
| acetoxy | CC(=O)OCC(=O)NCN(C)C | CC(=O)O[CH]C(=O)NCN(C)C + [H] | 389 |
| carbamoyl | CN(C)CNC(=O)CC(N)=O | CN(C)CNC(=O)[CH]C(N)=O + [H] | 389 |
| peroxycarboxy | CN(C)CNC(=O)CC(=O)OO | CN(C)CNC(=O)[CH]C(=O)OO + [H] | 391 |
| chloro | CN(C)CNC(=O)CCl | CN(C)CNC(=O)[CH]Cl + [H] | 393 |
| ethyl | CCCC(=O)NCN(C)C | CC[CH]C(=O)NCN(C)C + [H] | 394 |
| bromo | CN(C)CNC(=O)CBr | CN(C)CNC(=O)[CH]Br + [H] | 395 |
| tert-butyl | CN(C)CNC(=O)CC(C)(C)C | CN(C)CNC(=O)[CH]C(C)(C)C + [H] | 398 |
| benzyl | CN(C)CNC(=O)CCc1ccccc1 | CN(C)CNC(=O)[CH]Cc1ccccc1 + [H] | 401 |
| nitro | CN(C)CNC(=O)C[N+](=O)[O-] | CN(C)CNC(=O)[CH][N+](=O)[O-] + [H] | 402 |
| aminomethyl | CN(C)CNC(=O)CCN | CN(C)CNC(=O)[CH]CN + [H] | 405 |
| phosphono | CN(C)CNC(=O)CP(=O)(O)O | CN(C)CNC(=O)[CH]P(=O)(O)O + [H] | 412 |